# Calculated geometry (isolated molecules, Å, at the energy minimum)

## NS(=O)(=O)[C@@]1(/N=C/[C@H]2CCc3cccnc3C2)CCO[C@@H]1C(F)F, C15H19F2N3O3S

Rotational constants (GHz): 0.412, 0.129, 0.125

43
NS(=O)(=O)[C@@]1(/N=C/[C@H]2CCc3cccnc3C2)CCO[C@@H]1C(F)F
C 1.6780 2.3282 0.0442
S -2.7116 0.7805 0.4715
H -4.0815 -1.2926 -0.5133
F -3.8788 -2.7810 -2.6345
H -1.5251 -0.9891 2.0719
N 4.0823 -0.4724 0.9009
H 0.5253 2.3184 -1.7766
C 1.3077 0.3238 -1.4485
C 0.1978 -0.1397 -0.5593
H 3.3759 -0.1289 -1.8039
H 0.4077 -0.1717 0.5131
C 3.1661 0.2779 0.2719
H 5.3372 -0.6437 2.5148
C 1.4291 1.8525 -1.3827
H -3.5316 -2.3360 1.7580
C 2.7313 1.5156 0.7559
H 0.7457 2.2782 0.6134
C 4.2357 1.2047 2.6044
H 2.5529 -1.3784 -0.8995
O -1.6390 1.5519 1.0130
H -2.2855 -3.6102 1.6907
H 1.0609 0.0223 -2.4664
H 1.9774 3.3772 0.0392
C -1.9892 -0.7930 -0.0838
H 2.9702 2.9231 2.3577
H -0.6012 -2.0413 0.9883
C -3.0839 -1.6949 -0.7273
O -2.9379 -2.9590 -0.1247
O -3.8631 0.4604 1.2513
H -4.0220 1.0991 -1.2910
C 4.6008 -0.0110 2.0363
C -2.9660 -1.8729 -2.2238
H 4.6837 1.5326 3.5309
N -0.9423 -0.4516 -1.0330
H 2.2590 2.1504 -2.0274
C 2.6357 -0.2976 -1.0177
H -2.4802 1.7029 -1.5261
H -1.9801 -2.1835 -2.5555
C 3.2865 1.9711 1.9504
N -3.2293 1.5570 -0.8615
C -1.5788 -1.5975 1.1719
C -2.6365 -2.6876 1.2392
F -3.2832 -0.6941 -2.8322

## NS(=O)(=O)[C@@]1(/N=C\[C@@H]2CCc3cccnc3C2)CCO[C@@H]1C(F)F, C15H19F2N3O3S

Rotational constants (GHz): 0.417, 0.129, 0.113

43
NS(=O)(=O)[C@@]1(/N=C\[C@@H]2CCc3cccnc3C2)CCO[C@@H]1C(F)F
H -0.7975 -1.6033 2.1308
C -1.5052 0.7676 -1.1319
H -2.5001 -1.0074 -3.7067
F -5.6192 0.0194 -0.2951
H -0.8925 -0.4942 -3.7426
C 2.3022 1.0743 1.7585
H 3.9381 3.6879 2.7982
C -0.7536 -1.1371 1.1438
C -2.6137 1.4074 -1.9805
C 3.7864 2.7246 2.3287
C -2.0097 -0.6588 -0.8408
H -1.3845 1.2911 -0.1868
C 4.6013 0.8059 1.1803
N 2.5373 2.2640 2.3282
H 0.6114 -0.1581 -0.1863
H 1.7222 -1.9183 2.0192
S -1.2912 -1.8564 -2.0254
C 0.8705 0.6064 1.8160
H 3.8069 -1.7299 0.7414
O -3.6210 0.4065 -2.1816
H 5.8511 2.4495 1.7975
H -3.0489 2.2689 -1.4784
C 3.3036 0.2998 1.1655
O -2.0604 -3.0491 -1.9266
N -1.8384 -1.2262 0.4818
H -2.2696 1.7101 -2.9677
H -4.2784 -0.9028 0.8605
H -0.5457 0.7662 -1.6447
H 5.4045 0.2320 0.7351
C 2.9990 -1.0302 0.5227
C 1.6639 -1.6025 0.9732
H 1.4083 -2.4724 0.3704
C 0.5802 -0.5292 0.8345
F -3.8895 1.0322 0.5720
C -4.3294 -0.1590 0.0719
C -3.5173 -0.5493 -1.1531
O 0.1247 -1.8601 -1.8304
N -1.5337 -1.2398 -3.5159
H 2.9786 -0.9082 -0.5639
H -3.9278 -1.4926 -1.5133
H 0.6583 0.2713 2.8366
C 4.8547 2.0339 1.7683
H 0.2239 1.4659 1.6365

## C[C@@H]1C[C@@H](C2CC2)C(=O)O1, C8H12O2

Rotational constants (GHz): 2.332, 1.066, 0.908

22
C[C@@H]1C[C@@H](C2CC2)C(=O)O1
H 0.3725 -0.4551 1.9630
H -0.8124 -1.1145 -1.6345
C 1.0856 -1.2315 -0.4687
O -0.9078 1.3683 -0.4424
C -1.0831 0.7161 0.8359
C 0.3142 1.0977 -0.9589
H 0.7273 1.2756 1.8494
H -2.0312 1.1462 2.7020
H 2.1205 0.5713 0.0433
H 1.4507 -0.7795 -2.6018
H -1.3397 2.5606 1.8910
H -2.8493 1.8506 1.3013
C 1.3341 -1.5932 -1.9020
H -1.6295 -0.2102 0.6475
O 0.6616 1.5115 -2.0277
H 1.5008 -1.9089 0.2662
C -0.0340 -1.7898 -1.3070
C 0.3354 0.4131 1.3078
C 1.0939 0.2110 -0.0010
H 1.9323 -2.4694 -2.0981
C -1.8775 1.6265 1.7357
H -0.3643 -2.7963 -1.1009

## F[C@@H]1CC[C@@H](Br)C1, C5H8BrF

Rotational constants (GHz): 4.690, 0.898, 0.852

15
F[C@@H]1CC[C@@H](Br)C1
H 1.2116 -0.8815 -1.6900
Br -1.1630 0.6427 -2.3569
H 0.5545 -2.1059 0.6270
C 0.9482 -0.4192 -0.7431
H -1.3782 -0.5746 1.6685
H -1.6002 1.3796 0.3027
C 0.0488 -1.2712 0.1482
H -0.7938 -1.6539 -0.4290
C -0.4589 -0.2729 1.1724
H -0.0586 1.8255 1.0257
F 0.5069 -0.1445 2.1777
C -0.5687 1.0658 0.4345
H 0.7357 1.7200 -1.2229
H 1.8682 -0.1761 -0.2062
C 0.1474 0.8661 -0.9086